Distorted molecules, computed forces (eV/Å, ±0.009) and positions (Å). Atoms in the order of the SMILES, hydrogens last

N#C[C@H](CO)CC1CCC1

Energy above the relaxed shape: 3.356 eV

atom Fx Fy Fz x y z
N1 2.585 -11.818 4.353 0.453 3.022 -1.950
C2 -2.600 11.850 -4.306 0.754 1.640 -1.436
C3 -0.017 -0.022 -0.034 1.073 0.276 -1.004
C4 0.087 -0.019 -0.148 1.839 -0.428 -2.128
O5 -0.005 -0.058 0.024 3.038 0.228 -2.469
C6 -0.097 -0.036 0.017 -0.194 -0.490 -0.616
C7 -0.003 0.013 0.048 -0.921 0.127 0.556
C8 0.011 -0.030 -0.015 -0.227 0.125 1.940
C9 0.015 0.001 -0.001 -1.607 -0.150 2.576
C10 -0.014 -0.008 -0.005 -2.088 -0.654 1.198
H11 0.043 0.039 0.052 1.734 0.357 -0.139
H12 0.003 0.012 0.019 1.181 -0.542 -2.995
H13 -0.006 -0.001 0.024 2.121 -1.420 -1.782
H14 -0.019 0.035 -0.002 2.820 1.076 -2.863
H15 0.004 0.005 -0.007 -0.856 -0.554 -1.483
H16 0.020 0.008 -0.008 0.102 -1.511 -0.358
H17 0.007 0.000 -0.013 -1.246 1.140 0.310
H18 -0.011 0.011 0.004 0.430 -0.742 2.036
H19 0.004 0.016 0.002 0.314 1.017 2.247
H20 -0.006 0.001 0.001 -2.103 0.779 2.850
H21 0.000 0.004 -0.008 -1.651 -0.839 3.415
H22 0.005 -0.002 -0.003 -3.100 -0.410 0.883
H23 -0.001 0.000 0.004 -1.932 -1.729 1.096

C=CO[C@H](/C=C\C1CC1)P(C)C

Energy above the relaxed shape: 1.757 eV

atom Fx Fy Fz x y z
C1 -0.905 -0.586 -0.581 0.103 -1.182 -2.792
C2 -0.828 -0.377 3.370 -0.761 -2.042 -2.274
O3 -1.161 -2.842 -4.685 -1.140 -2.061 -0.846
C4 3.107 3.019 2.215 -0.744 -1.061 -0.090
C5 -0.653 -2.356 0.497 0.735 -1.210 0.308
C6 -2.151 5.364 -1.671 1.746 -0.386 0.404
C7 -3.549 -2.064 -0.552 1.652 1.164 0.062
C8 0.083 -1.783 1.478 2.833 1.923 -0.439
C9 -1.598 1.789 -2.295 2.296 2.166 0.954
P10 -1.764 -1.067 -0.253 -1.743 -1.051 1.463
C11 1.816 0.456 -0.571 -3.395 -0.630 0.636
C12 4.606 0.863 -2.266 -1.355 0.548 2.140
H13 0.500 0.487 -0.567 0.215 -1.398 -3.832
H14 0.265 -0.067 0.165 0.519 -0.312 -2.325
H15 0.632 0.671 0.352 -1.292 -2.871 -2.774
H16 -0.560 0.428 -0.434 -0.802 -0.084 -0.555
H17 -0.404 0.186 -0.225 0.995 -2.236 0.611
H18 2.901 -1.379 1.055 2.681 -0.621 0.696
H19 2.515 -0.136 0.778 0.567 1.401 -0.350
H20 0.399 0.223 -0.003 3.700 1.295 -0.548
H21 -0.211 1.465 -1.435 2.671 2.635 -1.162
H22 1.723 -1.011 2.502 2.812 1.782 1.728
H23 0.309 -0.756 -0.095 1.790 3.130 1.131
H24 -0.681 -0.147 0.526 -4.118 -0.385 1.378
H25 -0.226 0.147 0.162 -3.674 -1.458 -0.014
H26 -0.230 -0.584 0.136 -3.212 0.291 0.040
H27 -1.750 0.620 2.197 -1.859 0.794 2.988
H28 -0.394 -0.634 0.676 -1.339 1.383 1.386
H29 -1.792 0.074 -0.479 -0.234 0.485 2.470

C[S@](=O)[C@@H]1CC[C@@H]([S@](C)=O)CC1

Energy above the relaxed shape: 1.860 eV

atom Fx Fy Fz x y z
C1 -1.230 2.305 2.096 -2.273 -2.883 -1.658
S2 7.598 -6.698 -0.385 -2.311 -2.250 0.096
O3 -6.197 5.979 0.587 -3.292 -1.331 0.321
C4 -1.451 -1.123 -1.303 -0.608 -1.350 0.124
C5 1.600 -3.116 0.992 -0.382 -0.931 1.536
C6 -0.871 -2.089 1.742 0.898 -0.114 1.589
C7 -1.920 3.179 -0.869 0.849 1.052 0.742
S8 1.315 2.117 -0.417 2.399 1.876 0.936
C9 -2.225 -2.240 1.635 2.033 3.452 -0.079
O10 -0.489 -0.114 0.157 3.448 1.159 0.152
C11 -0.127 -1.062 -0.078 0.557 0.762 -0.717
C12 -1.507 0.634 -3.578 -0.693 -0.138 -0.752
H13 2.013 -0.834 -0.404 -1.409 -3.430 -1.786
H14 -1.002 -0.275 -0.486 -3.103 -3.540 -1.670
H15 -0.173 -0.193 -1.057 -2.353 -1.945 -2.178
H16 -0.394 0.667 0.682 0.104 -2.111 -0.295
H17 -0.265 2.154 -1.302 -0.271 -1.906 2.222
H18 -1.107 0.529 0.296 -1.180 -0.348 1.912
H19 0.629 0.505 0.508 0.964 0.139 2.631
H20 0.748 -0.390 -0.234 1.719 -0.752 1.345
H21 1.461 -0.985 -0.733 0.029 1.776 1.169
H22 1.170 1.132 0.163 2.887 4.034 0.045
H23 0.048 0.116 -0.529 1.894 3.090 -1.077
H24 1.118 -0.054 -0.522 1.079 3.863 0.354
H25 -0.033 0.123 0.008 1.401 0.174 -1.099
H26 -0.366 -0.422 0.461 0.499 1.659 -1.356
H27 0.898 0.430 2.137 -0.937 -0.444 -1.881
H28 0.758 -0.272 0.437 -1.629 0.439 -0.544